Relaxed molecules, calculated positions (Å). Atoms in no particular order

C1: at (-1.515, -0.241, 1.338)
C2: at (0.084, -0.042, -2.138)
C3: at (3.379, 0.539, 1.427)
H4: at (-0.653, -0.092, 1.974)
H5: at (3.760, -0.408, 1.804)
O6: at (1.175, 0.022, -2.672)
H7: at (-2.879, -0.459, 2.939)
C8: at (1.103, 0.173, 0.089)
C9: at (-1.303, -0.215, -0.090)
H10: at (4.131, 0.972, 0.771)
H11: at (-3.597, -0.589, 1.240)
C12: at (-0.089, -0.021, -0.671)
C13: at (-1.089, -0.128, -3.119)
C14: at (-2.729, -0.441, 1.870)
C15: at (2.131, 0.338, 0.702)
H16: at (-2.166, -0.350, -0.725)
H17: at (3.232, 1.210, 2.271)
O18: at (-2.244, 0.120, -2.884)
H19: at (-0.730, -0.391, -4.127)

Bonds of each atom but hydrogen, with their lengths:
C1: H4 1.082, C9 1.444, C14 1.340
C2: O6 1.216, C12 1.477, C13 1.532
C3: H5 1.088, H10 1.088, C15 1.457, H17 1.088
O6: C2 1.216
C8: C12 1.427, C15 1.208
C9: C1 1.444, C12 1.360, H16 1.080
C12: C2 1.477, C8 1.427, C9 1.360
C13: C2 1.532, O18 1.204, H19 1.102
C14: C1 1.340, H7 1.080, H11 1.083
C15: C3 1.457, C8 1.208
O18: C13 1.204

Double bonds: C1=C14, C2=O6, C9=C12, C13=O18
Triple bond: C8#C15

SMILES: C=C/C=C(\C#CC)C(=O)C=O

Atoms in the order of the SMILES: C14, C1, C9, C12, C8, C15, C3, C2, O6, C13, O18

C1: at (-1.166, 2.535, 0.291)
H2: at (1.382, 0.135, -4.347)
H3: at (-2.260, -1.566, 2.542)
H4: at (-1.898, -3.106, 1.766)
H5: at (1.522, -2.544, 0.758)
C6: at (0.791, 1.136, 0.375)
C7: at (0.769, -2.309, 0.004)
H8: at (0.379, -3.248, -0.392)
C9: at (2.495, 1.658, -1.126)
H10: at (-2.711, -0.340, -0.235)
O11: at (0.049, 2.071, -0.281)
H12: at (-1.374, -0.217, -1.389)
C13: at (-1.458, -2.170, 2.115)
H14: at (-0.590, 0.857, 2.017)
Si15: at (-0.602, -1.275, 0.716)
H16: at (0.942, -0.009, 2.123)
C17: at (1.694, 0.571, -3.432)
H18: at (-1.523, 3.311, -0.378)
H19: at (1.271, -1.775, -0.804)
H20: at (-0.998, 2.962, 1.279)
H21: at (-0.757, -2.411, 2.914)
H22: at (-1.909, 1.744, 0.351)
C23: at (-1.831, -0.851, -0.626)
C24: at (2.056, 1.073, -2.398)
H25: at (-2.175, -1.765, -1.116)
H26: at (2.182, 2.704, -1.094)
N27: at (1.984, 0.896, 0.010)
C28: at (0.153, 0.308, 1.442)
H29: at (3.582, 1.627, -1.085)

Bonds of each atom but hydrogen, with their lengths:
C1: O11 1.421, H18 1.085, H20 1.089, H22 1.087
C6: O11 1.362, N27 1.270, C28 1.494
C7: H5 1.091, H8 1.091, Si15 1.859, H19 1.091
C9: C24 1.467, H26 1.092, N27 1.460, H29 1.088
O11: C1 1.421, C6 1.362
C13: H3 1.091, H4 1.092, Si15 1.868, H21 1.090
Si15: C7 1.859, C13 1.868, C23 1.868, C28 1.898
C17: H2 1.061, C24 1.205
C23: H10 1.090, H12 1.092, Si15 1.868, H25 1.093
C24: C9 1.467, C17 1.205
N27: C6 1.270, C9 1.460
C28: C6 1.494, H14 1.088, Si15 1.898, H16 1.089

Double bond: C6=N27
Triple bond: C17#C24

SMILES: C#CC/N=C(/C[Si](C)(C)C)OC

Atoms in the order of the SMILES: C17, C24, C9, N27, C6, C28, Si15, C23, C7, C13, O11, C1

C1: at (-0.804, 0.415, 2.802)
H2: at (0.924, 1.729, 1.341)
C3: at (-0.986, 1.584, -2.157)
C4: at (-1.419, -1.558, 1.412)
H5: at (-0.136, 0.386, -4.452)
H6: at (1.671, 2.270, -1.783)
H7: at (-0.684, -2.035, 4.000)
H8: at (-1.193, 1.084, 2.034)
H9: at (2.361, 1.005, -2.806)
C10: at (0.722, 0.266, 0.124)
H11: at (-2.272, -1.754, 2.063)
C12: at (0.149, -1.821, 3.330)
O13: at (0.764, 1.613, 0.403)
H14: at (-1.167, 2.182, -3.052)
H15: at (-0.011, 0.932, 3.350)
C16: at (1.472, 1.610, -2.625)
H17: at (-0.824, -0.849, -3.393)
C18: at (0.503, -0.149, -1.128)
H19: at (0.948, -1.367, 3.919)
H20: at (0.912, -0.834, -3.723)
H21: at (-1.086, -2.510, 0.993)
H22: at (-0.865, 2.257, -1.311)
H23: at (1.751, -0.274, 1.899)
C24: at (0.262, 0.715, -2.348)
C25: at (0.040, -0.202, -3.551)
H26: at (-1.749, -0.925, 0.590)
H27: at (1.253, -1.625, 0.899)
H28: at (-1.609, 0.215, 3.510)
H29: at (0.517, -2.768, 2.933)
C30: at (0.927, -0.658, 1.286)
H31: at (-1.863, 0.961, -1.979)
C32: at (-0.294, -0.894, 2.201)
H33: at (0.493, -1.223, -1.268)
H34: at (1.291, 2.222, -3.511)

Bonds of each atom but hydrogen, with their lengths:
C1: H8 1.090, H15 1.094, H28 1.091, C32 1.528
C3: H14 1.092, H22 1.088, C24 1.533, H31 1.090
C4: H11 1.091, H21 1.092, H26 1.089, C32 1.526
C10: O13 1.376, C18 1.337, C30 1.499
C12: H7 1.090, H19 1.092, H29 1.091, C32 1.527
O13: H2 0.959, C10 1.376
C16: H6 1.088, H9 1.090, C24 1.530, H34 1.092
C18: C10 1.337, C24 1.514, H33 1.083
C24: C3 1.533, C16 1.530, C18 1.514, C25 1.529
C25: H5 1.090, H17 1.091, H20 1.091, C24 1.529
C30: C10 1.499, H23 1.096, H27 1.091, C32 1.544
C32: C1 1.528, C4 1.526, C12 1.527, C30 1.544

Double bond: C10=C18

SMILES: CC(C)(C)/C=C(\O)CC(C)(C)C

Atoms in the order of the SMILES: C25, C24, C16, C3, C18, C10, O13, C30, C32, C1, C12, C4